# Computed tautomeric equilibria (isolated molecules, 298.15 K, ±3 kJ/mol)

tautomer A                        tautomer B                        ΔH (A to B) (kJ/mol)  ΔG (A to B) (kJ/mol)
C=C(O)Nc1cccc(C(O)=NCC(C)(C)C)c1  CC(=O)Nc1cccc(C(=O)NCC(C)(C)C)c1  -165                  -168
CC(O)=Nc1cccc(C(=O)NCC(C)(C)C)c1  CC(=O)Nc1cccc(C(=O)NCC(C)(C)C)c1  -43                   -45
C=C(O)Nc1cccc(C(=O)NCC(C)(C)C)c1  CC(=O)Nc1cccc(C(=O)NCC(C)(C)C)c1  -104                  -106
CC(=O)Nc1cccc(C(O)=NCC(C)(C)C)c1  CC(=O)Nc1cccc(C(=O)NCC(C)(C)C)c1  -63                   -64